Calculated bond lengths and angles of O=Cc1cc(CCl)on1 (gas phase, atoms numbered as in the SMILES, hydrogens last)

bond: length (Å)
O1=C2: 1.208
C2-C3: 1.475
C3:C4: 1.419
C4:C5: 1.354
C5-C6: 1.478
C6-Cl7: 1.787
C5:O8: 1.351
O8:N9: 1.376
N9:C3: 1.313

angle: value (degrees)
O1-C2-C3: 122.3
C2-C3-C4: 129.1
C2-C3-N9: 118.9
C4-C3-N9: 112.0
C3-C4-C5: 103.1
C4-C5-C6: 133.3
C4-C5-O8: 110.1
C6-C5-O8: 116.5
C5-C6-Cl7: 111.1
C5-O8-N9: 109.0
O8-N9-C3: 105.7